Enthalpies of homolysis, calculated (isolated molecules, 298.15 K, some bonds left out, ±2 kJ/mol):

CSC1CCCC(c2ccccc2)O1:

bond  radicals formed                                enthalpy of homolysis (kJ/mol)
C-S   methyl radical, [CH3] + [S]C1CCCC(c2ccccc2)O1  311
C-S   C[S] + [CH]1CCCC(c2ccccc2)O1                   299
C-C   CSC1CCC[CH]O1 + phenyl radical, [c]1ccccc1     421
C-H   [CH2]SC1CCCC(c2ccccc2)O1 + hydrogen atom, [H]  392
C-H   CS[C]1CCCC(c2ccccc2)O1 + hydrogen atom, [H]    384
C-H   CSC1[CH]CCC(c2ccccc2)O1 + hydrogen atom, [H]   411
C-H   CSC1C[CH]CC(c2ccccc2)O1 + hydrogen atom, [H]   412
C-H   CSC1CC[CH]C(c2ccccc2)O1 + hydrogen atom, [H]   419
C-H   CSC1CCC[C](c2ccccc2)O1 + hydrogen atom, [H]    358
C-H   CSC1CCCC(c2[c]cccc2)O1 + hydrogen atom, [H]    471
C-H   CSC1CCCC(c2c[c]ccc2)O1 + hydrogen atom, [H]    468
C-H   CSC1CCCC(c2cc[c]cc2)O1 + hydrogen atom, [H]    469

NCOC(=O)C(N)CO:

bond  radicals formed                             enthalpy of homolysis (kJ/mol)
C-N   amino radical, [NH2] + [CH2]OC(=O)C(N)CO    381
C-O   NC[O] + NC([C]=O)CO                         417
C-C   NCO[C]=O + N[CH]CO                          362
C-N   NCOC(=O)[CH]CO + amino radical, [NH2]       346
C-C   N[CH]C(=O)OCN + [CH2]O                      287
C-O   [CH2]C(N)C(=O)OCN + hydroxyl radical, [OH]  407
N-H   [NH]COC(=O)C(N)CO + hydrogen atom, [H]      434
C-H   N[CH]OC(=O)C(N)CO + hydrogen atom, [H]      412
C-H   NCOC(=O)[C](N)CO + hydrogen atom, [H]       344
N-H   [NH]C(CO)C(=O)OCN + hydrogen atom, [H]      426
C-H   NCOC(=O)C(N)[CH]O + hydrogen atom, [H]      401
O-H   NCOC(=O)C(N)C[O] + hydrogen atom, [H]       453

C=CCSC=Cc1ccc(F)cc1:

bond  radicals formed                               enthalpy of homolysis (kJ/mol)
C-C   vinyl radical, [CH]=C + [CH2]SC=Cc1ccc(F)cc1  394
C-S   allyl radical, [CH2]C=C + Fc1ccc(C=C[S])cc1   211
C-S   C=CC[S] + [CH]=Cc1ccc(F)cc1                   365
C-C   [CH]=CSCC=C + Fc1cc[c]cc1                     493
C-F   C=CCSC=Cc1cc[c]cc1 + fluorine atom, [F]       530
C-H   [CH]=CCSC=Cc1ccc(F)cc1 + hydrogen atom, [H]   468
C-H   C=[C]CSC=Cc1ccc(F)cc1 + hydrogen atom, [H]    452
C-H   C=C[CH]SC=Cc1ccc(F)cc1 + hydrogen atom, [H]   346
C-H   C=CCS[C]=Cc1ccc(F)cc1 + hydrogen atom, [H]    431
C-H   C=CCSC=[C]c1ccc(F)cc1 + hydrogen atom, [H]    437
C-H   C=CCSC=Cc1[c]cc(F)cc1 + hydrogen atom, [H]    463
C-H   C=CCSC=Cc1c[c]c(F)cc1 + hydrogen atom, [H]    482

C#CCC=CB(O)O:

bond  radicals formed                       enthalpy of homolysis (kJ/mol)
C-C   [C]#C + [CH2]C=CB(O)O                 452
C-C   C#C[CH2] + [CH]=CB(O)O                363
C-B   [CH]=CCC#C + O[B]O                    487
B-O   C#CCC=C[B]O + hydroxyl radical, [OH]  624
C-H   [C]#CCC=CB(O)O + hydrogen atom, [H]   558
C-H   C#C[CH]C=CB(O)O + hydrogen atom, [H]  322
C-H   C#CC[C]=CB(O)O + hydrogen atom, [H]   448
C-H   C#CCC=[C]B(O)O + hydrogen atom, [H]   437
O-H   C#CCC=CB([O])O + hydrogen atom, [H]   481

[O-][N+]#CC1CO1:

bond  radicals formed                          enthalpy of homolysis (kJ/mol)
C-C   [C]#[N+][O-] + [CH]1CO1                  411
C-H   [O-][N+]#C[C]1CO1 + hydrogen atom, [H]   402
C-H   [O-][N+]#CC1[CH]O1 + hydrogen atom, [H]  436

CCCC(=O)C=CCC(C)(C)C:

bond  radicals formed                                  enthalpy of homolysis (kJ/mol)
C-C   methyl radical, [CH3] + [CH2]CC(=O)C=CCC(C)(C)C  375
C-C   ethyl radical, [CH2]C + [CH2]C(=O)C=CCC(C)(C)C   348
C-C   [CH2]CC + CC(C)(C)CC=C[C]=O                      348
C-C   CCC[C]=O + [CH]=CCC(C)(C)C                       405
C-C   [CH]=CC(=O)CCC + [CH2]C(C)(C)C                   426
C-C   [CH2]C=CC(=O)CCC + tert-butyl radical, C[C](C)C  292
C-C   CCCC(=O)C=CC[C](C)C + methyl radical, [CH3]      366
C-H   [CH2]CCC(=O)C=CCC(C)(C)C + hydrogen atom, [H]    424
C-H   C[CH]CC(=O)C=CCC(C)(C)C + hydrogen atom, [H]     413
C-H   CC[CH]C(=O)C=CCC(C)(C)C + hydrogen atom, [H]     382
C-H   CCCC(=O)[C]=CCC(C)(C)C + hydrogen atom, [H]      456
C-H   CCCC(=O)C=[C]CC(C)(C)C + hydrogen atom, [H]      448
C-H   CCCC(=O)C=C[CH]C(C)(C)C + hydrogen atom, [H]     358
C-H   [CH2]C(C)(C)CC=CC(=O)CCC + hydrogen atom, [H]    427

FC(F)c1ccnnc1:

bond  radicals formed                       enthalpy of homolysis (kJ/mol)
C-F   fluorine atom, [F] + F[CH]c1ccnnc1    443
C-C   F[CH]F + [c]1ccnnc1                   429
C-H   F[C](F)c1ccnnc1 + hydrogen atom, [H]  387
C-H   FC(F)c1[c]cnnc1 + hydrogen atom, [H]  470
C-H   FC(F)c1c[c]nnc1 + hydrogen atom, [H]  457
C-H   FC(F)c1[c]nncc1 + hydrogen atom, [H]  456

COc1ccc(OC(C)=O)cc1:

bond  radicals formed                               enthalpy of homolysis (kJ/mol)
C-O   methyl radical, [CH3] + CC(=O)Oc1ccc([O])cc1  266
C-O   methoxy radical, C[O] + CC(=O)Oc1cc[c]cc1     426
C-O   COc1cc[c]cc1 + CC([O])=O                      419
C-O   COc1ccc([O])cc1 + acetyl radical, C[C]=O      303
C-C   COc1ccc(O[C]=O)cc1 + methyl radical, [CH3]    391
C-H   [CH2]Oc1ccc(OC(C)=O)cc1 + hydrogen atom, [H]  408
C-H   COc1[c]cc(OC(C)=O)cc1 + hydrogen atom, [H]    472
C-H   COc1c[c]c(OC(C)=O)cc1 + hydrogen atom, [H]    475
C-H   [CH2]C(=O)Oc1ccc(OC)cc1 + hydrogen atom, [H]  412